# Heats of reaction, computed (isolated molecules, 298.15 K, ±3 kJ/mol)

reaction,type,reaction enthalpy (kJ/mol),Gibbs energy of reaction (kJ/mol)
CC(=O)OCC(C#N)C#N + ClCl -> N#CC(C#N)COC(=O)CCl + Cl,chlorination of a saturated carbon,-91,-87
CC(C#N)B(O)O + ClCl -> N#CC(CCl)B(O)O + Cl,chlorination of a saturated carbon,-113,-111